Computed positions (Å), displacements from the relaxed shape (Å), forces (kcal/mol/Å, ±0.2) and work on the way back, half of force times distance (kcal/mol), distorted molecules. Atoms in the order of the SMILES, hydrogens last

## C=CCCOC

Positions:
C1 1.572 -2.140 0.325
C2 0.975 -1.312 0.652
C3 0.999 -0.080 0.592
C4 0.161 0.899 -0.245
O5 -1.320 0.790 0.210
C6 -2.297 1.482 -0.665
H7 1.392 -3.142 0.313
H8 2.788 -2.028 0.327
H9 -0.226 -1.680 0.756
H10 2.030 0.185 0.411
H11 0.890 0.516 1.524
H12 -0.067 0.372 -1.305
H13 0.441 1.734 -0.311
H14 -1.959 2.375 -0.923
H15 -2.079 0.871 -1.645
H16 -3.185 1.326 -0.339

Displacements:
C1 -0.059 0.166 -0.009
C2 0.233 0.058 -0.010
C3 -0.021 -0.180 -0.038
C4 0.081 0.054 0.053
O5 -0.088 0.061 0.001
C6 -0.128 0.122 -0.035
H7 0.013 0.214 -0.051
H8 0.150 0.018 0.294
H9 0.032 -0.020 -0.202
H10 -0.018 -0.094 0.097
H11 -0.012 -0.008 -0.107
H12 -0.196 -0.049 0.004
H13 0.079 -0.169 0.050
H14 -0.026 -0.046 -0.164
H15 0.119 -0.017 -0.029
H16 -0.042 0.060 -0.179

Forces:
C1 523.2 -516.2 -173.5
C2 -567.8 201.2 181.0
C3 46.6 400.8 34.2
C4 -192.3 -367.3 -56.9
O5 26.3 31.8 19.2
C6 180.8 -132.8 -74.7
H7 -20.6 -55.9 -4.3
H8 -52.6 3.3 -18.9
H9 52.6 19.2 3.3
H10 20.1 16.7 -16.1
H11 -3.6 -22.9 13.4
H12 31.2 35.4 37.1
H13 95.7 276.4 -12.9
H14 18.1 101.0 -9.5
H15 -29.1 23.7 25.7
H16 -128.6 -14.3 52.9

Work:
C1 57.5
C2 61.2
C3 37.2
C4 19.2
O5 0.2
C6 18.4
H7 6.0
H8 6.7
H9 -0.3
H10 1.7
H11 0.6
H12 3.9
H13 19.9
H14 1.8
H15 2.3
H16 2.5

Sum of the work: 238.7 kcal/mol. Energy above the relaxed shape: 209.7 kcal/mol

## OCC[C@@H](Br)CCCl

Positions:
O1 1.349 -2.480 0.384
C2 1.989 -1.383 -0.258
C3 0.938 -0.388 -0.844
C4 -0.059 0.079 0.178
Br5 0.846 0.877 1.775
C6 -1.022 1.092 -0.467
C7 -2.123 1.494 0.488
Cl8 -3.137 0.100 0.955
H9 1.214 -2.183 1.295
H10 2.585 -1.823 -1.079
H11 2.712 -0.872 0.391
H12 1.507 0.450 -1.264
H13 0.429 -0.910 -1.608
H14 -0.589 -0.794 0.644
H15 -0.473 1.950 -0.699
H16 -1.429 0.570 -1.274
H17 -1.744 1.954 1.386
H18 -2.796 2.209 0.005

Displacements:
O1 -0.044 -0.003 -0.015
C2 -0.006 -0.003 0.011
C3 -0.030 0.019 -0.018
C4 0.002 0.011 -0.001
Br5 0.011 0.002 0.038
C6 0.011 0.025 -0.051
C7 0.029 -0.011 -0.016
Cl8 0.033 -0.019 -0.041
H9 0.012 0.025 -0.004
H10 0.011 -0.024 0.011
H11 0.027 -0.015 -0.004
H12 0.021 0.001 0.000
H13 0.019 -0.007 0.017
H14 0.010 -0.019 0.041
H15 0.014 -0.008 0.037
H16 0.036 -0.038 0.035
H17 0.025 0.006 -0.032
H18 0.015 0.001 0.000

Forces:
O1 5.4 14.0 14.0
C2 -0.8 -0.8 -23.2
C3 51.0 -5.1 35.7
C4 -12.8 -8.8 8.6
Br5 -3.5 -2.2 -11.0
C6 1.5 -31.6 74.5
C7 -14.3 10.3 -13.5
Cl8 0.8 0.7 1.3
H9 -2.2 -8.5 -5.7
H10 -8.9 6.6 5.8
H11 -8.7 -2.0 1.3
H12 -6.5 0.0 -1.8
H13 -17.3 -9.8 -21.8
H14 8.4 21.9 -14.6
H15 18.0 30.2 -19.7
H16 -15.0 -9.1 -38.3
H17 3.5 -1.6 6.2
H18 1.7 -4.0 2.3

Work:
O1 0.2
C2 0.1
C3 1.1
C4 0.1
Br5 0.2
C6 2.3
C7 0.2
Cl8 0.0
H9 0.1
H10 0.1
H11 0.1
H12 0.1
H13 0.3
H14 0.5
H15 0.4
H16 0.8
H17 0.1
H18 0.0

Sum of the work: 6.6 kcal/mol. Energy above the relaxed shape: 6.6 kcal/mol